## Reaction thermochemistry (computed, gas phase, 298.15 K, ±0.7 kcal/mol)

reaction,reaction enthalpy (kcal/mol)
O=C(CBr)Cc1ccc([N+](=O)[O-])cc1 + chlorine (ClCl) ⇌ O=C(CBr)C(Cl)c1ccc([N+](=O)[O-])cc1 + hydrogen chloride (Cl),-25.1
O=C(CBr)Cc1ccc([N+](=O)[O-])cc1 + hydrogen cyanide (C#N) ⇌ N#CC(O)(CBr)Cc1ccc([N+](=O)[O-])cc1,-12.2
O=C(CBr)Cc1ccc([N+](=O)[O-])cc1 + methane (C) ⇌ CC(=O)CBr + Cc1ccc([N+](=O)[O-])cc1,1.6
O=C(CBr)Cc1ccc([N+](=O)[O-])cc1 + hydroxylamine (NO) ⇌ O=[N+]([O-])c1ccc(CC(CBr)=NO)cc1 + water (O),-13.1
O=C(CBr)Cc1ccc([N+](=O)[O-])cc1 + ammonia (N) ⇌ NCC(=O)Cc1ccc([N+](=O)[O-])cc1 + hydrogen bromide (Br),2.3
O=C(CBr)Cc1ccc([N+](=O)[O-])cc1 + hydrogen ([H][H]) ⇌ O=[N+]([O-])c1ccc(CC(O)CBr)cc1,-18.9
O=C(CBr)Cc1ccc([N+](=O)[O-])cc1 + hydrogen chloride (Cl) ⇌ O=C(CCl)Cc1ccc([N+](=O)[O-])cc1 + hydrogen bromide (Br),2.6
O=C(CBr)Cc1ccc([N+](=O)[O-])cc1 + nitric acid (O[N+](=O)[O-]) ⇌ O=C(CBr)Cc1ccc([N+](=O)[O-])cc1[N+](=O)[O-] + water (O),-26.7
O=C(CBr)Cc1cccs1 + methylamine (CN) ⇌ CN=C(CBr)Cc1cccs1 + water (O),-1.9
O=C(CBr)Cc1cccs1 + methane (C) ⇌ bromoethane (CCBr) + O=CCc1cccs1,7.5
O=C(CBr)Cc1cccs1 + hydrogen cyanide (C#N) ⇌ N#CC(O)(CBr)Cc1cccs1,-12.7
O=C(CBr)Cc1cccs1 + methanol (CO) ⇌ COC(O)(CBr)Cc1cccs1,-11.9
O=C(CBr)Cc1cccs1 + methane (C) ⇌ CC(=O)CBr + 2-methylthiophene (Cc1cccs1),2.5
O=C(CBr)Cc1cccs1 + hydroxylamine (NO) ⇌ ON=C(CBr)Cc1cccs1 + water (O),-12.3
O=C(CBr)Cc1cccs1 + water (O) ⇌ OC(O)(CBr)Cc1cccs1,-8.7
O=C(CBr)Cc1cccs1 + nitric acid (O[N+](=O)[O-]) ⇌ O=C(CBr)Cc1cc([N+](=O)[O-])cs1 + water (O),-28.1
O=C(CC(F)(F)F)CP(=O)(O)O + chlorine (ClCl) ⇌ O=C(CP(=O)(O)O)C(Cl)C(F)(F)F + hydrogen chloride (Cl),-22.0
O=C(CC(F)(F)F)CP(=O)(O)O + methylamine (CN) ⇌ CN=C(CC(F)(F)F)CP(=O)(O)O + water (O),-4.4
O=C(CC(F)(F)F)CP(=O)(O)O + water (O) ⇌ O=P(O)(O)CC(O)(O)CC(F)(F)F,-11.7
O=C(CC(F)(F)F)CP(=O)(O)O + hydrogen ([H][H]) ⇌ O=P(O)(O)CC(O)CC(F)(F)F,-17.2
O=C(CC(F)(F)F)CP(=O)(O)O + chlorine (ClCl) ⇌ O=C(CC(F)(F)F)C(Cl)P(=O)(O)O + hydrogen chloride (Cl),-20.7
O=C(CC(F)(F)F)CP(=O)(O)O + methanol (CO) ⇌ COC(O)(CC(F)(F)F)CP(=O)(O)O,-15.7
O=C(CC(F)(F)F)CP(=O)(O)O + methane (C) ⇌ CCC(=O)CP(=O)(O)O + fluoroform (FC(F)F),3.5
O=C(CC(F)(F)F)CP(=O)(O)O + hydrogen cyanide (C#N) ⇌ N#CC(O)(CC(F)(F)F)CP(=O)(O)O,-12.2
O=C(CC(F)F)CC1CCC1 + water (O) ⇌ OC(O)(CC(F)F)CC1CCC1,-6.6
O=C(CC(F)F)CC1CCC1 + hydrogen ([H][H]) ⇌ CCCCCC(=O)CC(F)F,-33.9
O=C(CC(F)F)CC1CCC1 + methane (C) ⇌ CCC(F)F + O=CCC1CCC1,7.8
O=C(CC(F)F)CC1CCC1 + hydrogen ([H][H]) ⇌ CCC(C)CC(=O)CC(F)F,-35.0
O=C(CC(F)F)CC1CCC1 + chlorine (ClCl) ⇌ O=C(CC(F)F)CC1(Cl)CCC1 + hydrogen chloride (Cl),-32.0
O=C(CC(F)F)CC1CCC1 + methylamine (CN) ⇌ CN=C(CC(F)F)CC1CCC1 + water (O),0.5
O=C(CC(F)F)CC1CCC1 + hydroxylamine (NO) ⇌ ON=C(CC(F)F)CC1CCC1 + water (O),-11.4
O=C(CC(F)F)CC1CCC1 + methanol (CO) ⇌ COC(O)(CC(F)F)CC1CCC1,-9.7
O=C(CC1CC1)CC(F)(F)F + hydrogen cyanide (C#N) ⇌ N#CC(O)(CC1CC1)CC(F)(F)F,-11.3
O=C(CC1CC1)CC(F)(F)F + methane (C) ⇌ CC(=O)CC(F)(F)F + methylcyclopropane (CC1CC1),2.2
O=C(CC1CC1)CC(F)(F)F + methanol (CO) ⇌ COC(O)(CC1CC1)CC(F)(F)F,-10.1
O=C(CC1CC1)CC(F)(F)F + hydrogen ([H][H]) ⇌ CCCCC(=O)CC(F)(F)F,-36.9
O=C(CC1CC1)CC(F)(F)F + chlorine (ClCl) ⇌ O=C(CC(F)(F)F)CC1(Cl)CC1 + hydrogen chloride (Cl),-29.6
O=C(CC1CC1)CC(F)(F)F + hydroxylamine (NO) ⇌ ON=C(CC1CC1)CC(F)(F)F + water (O),-12.3
O=C(CC1CC1)CC(F)(F)F + methylamine (CN) ⇌ CN=C(CC1CC1)CC(F)(F)F + water (O),-1.7
O=C(CC1CC1)CC(F)(F)F + hydrogen ([H][H]) ⇌ CC(C)CC(=O)CC(F)(F)F,-38.5
O=C(CC1CC1)CC1CC1 + methylamine (CN) ⇌ CN=C(CC1CC1)CC1CC1 + water (O),0.5
O=C(CC1CC1)CC1CC1 + methane (C) ⇌ ethylcyclopropane (CCC1CC1) + O=CCC1CC1,9.3
O=C(CC1CC1)CC1CC1 + methane (C) ⇌ (2-oxopropyl)cyclopropane (CC(=O)CC1CC1) + methylcyclopropane (CC1CC1),2.4
O=C(CC1CC1)CC1CC1 + methanol (CO) ⇌ COC(O)(CC1CC1)CC1CC1,-10.5
O=C(CC1CC1)CC1CC1 + hydroxylamine (NO) ⇌ ON=C(CC1CC1)CC1CC1 + water (O),-10.9
O=C(CC1CC1)CC1CC1 + chlorine (ClCl) ⇌ O=C(CC1CC1)CC1CC1Cl + hydrogen chloride (Cl),-28.7
O=C(CC1CC1)CC1CC1 + chlorine (ClCl) ⇌ O=C(CC1CC1)CC1(Cl)CC1 + hydrogen chloride (Cl),-29.7
O=C(CC1CC1)CC1CC1 + hydrogen ([H][H]) ⇌ OC(CC1CC1)CC1CC1,-15.3